# Computed effects of one substituent (gas phase, 298.15 K, ±0.6 kcal/mol)

## Deprotonation enthalpy

substituent,molecule,product,deprotonation enthalpy (kcal/mol)
carboxy,CC(=O)Nc1cccc(S(=O)(=O)NCC(=O)O)c1,CC(=O)Nc1cccc(S(=O)(=O)[N-]CC(=O)O)c1,325.6
fluoro,CC(=O)Nc1cccc(S(=O)(=O)NCF)c1,CC(=O)Nc1cccc(S(=O)(=O)[N-]CF)c1,332.3
hydroxymethyl,CC(=O)Nc1cccc(S(=O)(=O)NCCO)c1,CC(=O)Nc1cccc(S(=O)(=O)[N-]CCO)c1,335.0
acetyl,CC(=O)CNS(=O)(=O)c1cccc(NC(C)=O)c1,CC(=O)C[N-]S(=O)(=O)c1cccc(NC(C)=O)c1,335.5
ethynyl,C#CCNS(=O)(=O)c1cccc(NC(C)=O)c1,C#CC[N-]S(=O)(=O)c1cccc(NC(C)=O)c1,336.8
methoxy,COCNS(=O)(=O)c1cccc(NC(C)=O)c1,COC[N-]S(=O)(=O)c1cccc(NC(C)=O)c1,336.9
dimethylamino,CC(=O)Nc1cccc(S(=O)(=O)NCN(C)C)c1,CC(=O)Nc1cccc(S(=O)(=O)[N-]CN(C)C)c1,338.1
vinyl,C=CCNS(=O)(=O)c1cccc(NC(C)=O)c1,C=CC[N-]S(=O)(=O)c1cccc(NC(C)=O)c1,339.0
cyclopropyl,CC(=O)Nc1cccc(S(=O)(=O)NCC2CC2)c1,CC(=O)Nc1cccc(S(=O)(=O)[N-]CC2CC2)c1,340.0
isopropyl,CC(=O)Nc1cccc(S(=O)(=O)NCC(C)C)c1,CC(=O)Nc1cccc(S(=O)(=O)[N-]CC(C)C)c1,340.2
methyl,CCNS(=O)(=O)c1cccc(NC(C)=O)c1,CC[N-]S(=O)(=O)c1cccc(NC(C)=O)c1,341.0
aminomethyl,CC(=O)Nc1cccc(S(=O)(=O)NCCN)c1,CC(=O)Nc1cccc(S(=O)(=O)[N-]CCN)c1,341.2

substituent,molecule,product,deprotonation enthalpy (kcal/mol)
carboxy,CSCNC(=O)C(N)C(=O)O,CSCNC(=O)[C-](N)C(=O)O,336.4
acetyl,CSCNC(=O)C(N)C(C)=O,CSCNC(=O)[C-](N)C(C)=O,342.4
ethynyl,C#CC(N)C(=O)NCSC,C#C[C-](N)C(=O)NCSC,352.1
phenyl,CSCNC(=O)C(N)c1ccccc1,CSCNC(=O)[C-](N)c1ccccc1,355.6
fluoromethyl,CSCNC(=O)C(N)CF,CSCNC(=O)[C-](N)CF,360.0
acetamido,CSCNC(=O)C(N)NC(C)=O,CSCNC(=O)[C-](N)NC(C)=O,361.3
benzyl,CSCNC(=O)C(N)Cc1ccccc1,CSCNC(=O)[C-](N)Cc1ccccc1,366.1
acetoxy,CSCNC(=O)C(N)OC(C)=O,CSCNC(=O)[C-](N)OC(C)=O,367.9
ethyl,CCC(N)C(=O)NCSC,CC[C-](N)C(=O)NCSC,369.8
H,CSCNC(=O)CN,CSCNC(=O)[CH-]N,371.4
fluoro,CSCNC(=O)C(N)F,CSCNC(=O)[C-](N)F,372.1
methyl,CSCNC(=O)C(C)N,CSCNC(=O)[C-](C)N,373.3

## Hydrogenation of the C=C bond with [H][H]

substituent,molecule,product,reaction enthalpy (kcal/mol)
H,O=[N+]([O-])C1=CC1,O=[N+]([O-])C1CC1,-64.8
cyanomethyl,N#CCC1C=C1[N+](=O)[O-],N#CCC1CC1[N+](=O)[O-],-64.0
hydroxymethyl,O=[N+]([O-])C1=CC1CO,O=[N+]([O-])C1CC1CO,-63.8
methylsulfonyl,CS(=O)(=O)C1C=C1[N+](=O)[O-],CS(=O)(=O)C1CC1[N+](=O)[O-],-63.4
4-fluorophenyl,O=[N+]([O-])C1=CC1c1ccc(F)cc1,O=[N+]([O-])C1CC1c1ccc(F)cc1,-62.9
4-nitrophenyl,O=[N+]([O-])C1=CC1c1ccc([N+](=O)[O-])cc1,O=[N+]([O-])c1ccc(C2CC2[N+](=O)[O-])cc1,-62.5